One bond to hydrogen stretched or pressed, computed positions (Å) and forces (meV/Å, ±9). Atoms in the order of the SMILES, hydrogens last

molecule,bond,relaxed length (Å),length (Å),"force on H, away from its neighbour (meV/Å)",energy above the relaxed shape (meV)
CN(C)/C=C/CN,C3–H12,1.088,0.959,6369,364
O=C(CB(O)O)SCC(F)(F)F,C8–H17,1.088,1.001,3798,153
NC(=O)[C@@H]1CC[C@@H](c2ccco2)C1=O,N1–H16,1.006,0.924,4845,179
C/C=C/C=C/C=C\C1CC1,C9–H21,1.081,0.996,3812,149
C[S@@](=O)C(=O)[C@H]1CO1,C7–H13,1.082,0.996,3859,154
N#CCCO/C=C/B(O)O,C4–H14,1.092,1.004,3663,147

CN(C)/C=C/CN:

atom x y z Fx Fy Fz
C1 -2.167 -0.310 0.125 9 -25 -14
N2 -1.054 -1.013 -0.471 80 104 -4
C3 -0.955 -2.398 -0.058 5172 2811 1414
C4 0.154 -0.330 -0.506 0 2 -14
C5 0.371 0.960 -0.209 -37 19 8
C6 1.708 1.598 -0.393 22 -9 17
N7 2.169 2.175 0.873 14 -8 11
H8 -2.000 -0.094 1.188 2 11 3
H9 -3.062 -0.920 0.027 -6 6 3
H10 -2.331 0.632 -0.396 -5 -17 4
H11 -0.773 -2.502 1.020 98 47 14
H12 -1.769 -2.857 -0.274 -5424 -3008 -1447
H13 -0.138 -2.879 -0.592 79 47 32
H14 0.980 -0.939 -0.860 -7 10 4
H15 -0.419 1.592 0.174 19 -16 -7
H16 1.637 2.420 -1.108 0 13 -13
H17 2.400 0.862 -0.820 -5 2 1
H18 2.295 1.438 1.556 -5 11 -16
H19 3.066 2.626 0.752 -7 -3 3

O=C(CB(O)O)SCC(F)(F)F:

atom x y z Fx Fy Fz
O1 0.908 -0.091 1.062 -12 11 -70
C2 0.697 -0.416 -0.087 4 35 79
C3 0.475 -1.831 -0.518 10 -30 -19
B4 -0.592 -2.578 0.399 -3 12 18
O5 -0.797 -2.242 1.694 7 8 16
O6 -1.280 -3.605 -0.160 -3 -7 -19
S7 0.608 0.755 -1.419 -20 -31 -61
C8 0.832 2.275 -0.491 -1725 825 -3064
C9 -0.475 2.953 -0.161 -33 31 -107
F10 -1.271 2.183 0.579 7 7 -4
F11 -1.151 3.294 -1.263 2 -5 26
F12 -0.242 4.077 0.528 3 -11 13
H13 0.218 -1.899 -1.573 4 1 -1
H14 1.426 -2.354 -0.375 -13 9 -4
H15 -0.249 -1.494 1.958 -5 -10 -11
H16 -1.877 -4.018 0.468 6 2 6
H17 1.300 2.052 0.365 1808 -850 3230
H18 1.433 2.959 -1.084 -38 3 -27

NC(=O)[C@@H]1CC[C@@H](c2ccco2)C1=O:

atom x y z Fx Fy Fz
N1 -2.916 2.086 1.110 4417 -860 -1442
C2 -2.784 1.572 -0.137 82 -9 -31
O3 -3.701 1.468 -0.928 -1 3 15
C4 -1.363 1.180 -0.517 17 -16 -25
C5 -1.249 0.364 -1.800 6 5 9
C6 0.088 -0.366 -1.654 21 5 7
C7 0.125 -0.779 -0.178 14 35 -30
C8 1.458 -1.063 0.396 18 -27 19
C9 1.994 -2.129 1.042 19 45 -15
C10 3.345 -1.771 1.359 -20 -9 4
C11 3.520 -0.516 0.884 -24 -37 3
O12 2.381 -0.065 0.291 -20 7 -12
C13 -0.611 0.363 0.531 -17 -6 3
O14 -0.592 0.578 1.718 5 2 2
H15 -2.193 1.895 1.786 6 14 -78
H16 -3.778 2.242 1.405 -4507 861 1557
H17 -0.790 2.110 -0.608 -7 6 0
H18 -2.076 -0.345 -1.845 -3 2 1
H19 -1.304 0.983 -2.691 -3 -2 -4
H20 0.919 0.315 -1.854 -22 -14 10
H21 0.184 -1.219 -2.321 0 -1 -4
H22 -0.502 -1.664 -0.032 -8 -16 6
H23 1.488 -3.051 1.266 -6 -12 2
H24 4.079 -2.367 1.870 6 0 3
H25 4.350 0.164 0.881 26 24 3

C/C=C/C=C/C=C\C1CC1:

atom x y z Fx Fy Fz
C1 3.285 0.117 3.607 13 27 10
C2 1.867 -0.077 3.187 -18 -12 16
C3 1.441 -0.091 1.915 -17 5 -18
C4 0.058 -0.280 1.535 7 2 -7
C5 -0.380 -0.290 0.260 -24 1 45
C6 -1.769 -0.482 -0.098 2 1 -30
C7 -2.232 -0.518 -1.360 15 -5 -7
C8 -1.377 -0.385 -2.570 63 -17 -4
C9 -1.925 0.303 -3.786 3395 -1369 -321
C10 -0.852 0.971 -2.974 32 -30 12
H11 3.387 1.001 4.240 3 -13 -1
H12 3.938 0.240 2.745 -1 -5 -9
H13 3.641 -0.733 4.190 1 -1 -2
H14 1.133 -0.214 3.975 2 2 5
H15 2.159 0.044 1.112 9 4 -4
H16 -0.658 -0.419 2.339 -3 -7 -1
H17 0.332 -0.145 -0.544 17 -3 -17
H18 -2.471 -0.607 0.718 3 3 7
H19 -3.293 -0.672 -1.518 -20 2 5
H20 -0.708 -1.215 -2.761 -2 14 11
H21 -2.847 0.672 -3.715 -3526 1421 284
H22 -1.661 -0.085 -4.758 53 -12 33
H23 0.142 1.026 -3.391 -1 -3 5
H24 -1.137 1.807 -2.353 -5 -3 -11

C[S@@](=O)C(=O)[C@H]1CO1:

atom x y z Fx Fy Fz
C1 1.858 0.531 -1.388 -15 -8 14
S2 1.545 0.888 0.349 20 -13 -19
O3 0.768 2.147 0.430 -12 25 6
C4 0.355 -0.520 0.541 -9 -12 6
O5 0.689 -1.637 0.261 -3 8 1
C6 -0.979 -0.122 1.083 -32 -33 35
C7 -2.161 -0.747 0.465 -584 2505 2707
O8 -1.690 -1.168 1.734 49 24 52
H9 2.624 1.228 -1.717 6 5 -1
H10 0.937 0.686 -1.946 5 3 -3
H11 2.206 -0.495 -1.467 2 -1 -1
H12 -1.055 0.864 1.517 1 11 6
H13 -2.017 -1.403 -0.270 562 -2550 -2841
H14 -3.092 -0.196 0.471 13 36 38

N#CCCO/C=C/B(O)O:

atom x y z Fx Fy Fz
N1 -3.191 0.773 3.509 -2 1 19
C2 -2.997 0.644 2.377 1 3 -36
C3 -2.715 0.475 0.953 -28 50 5
C4 -1.232 0.243 0.723 -1039 2887 -1592
O5 -1.076 0.082 -0.675 -11 15 -130
C6 0.183 -0.140 -1.115 -4 5 40
C7 1.309 -0.214 -0.394 -10 -4 12
B8 2.700 -0.454 -1.035 -20 10 11
O9 2.923 -0.784 -2.346 36 -2 0
O10 3.789 -0.326 -0.228 13 -1 2
H11 -3.037 1.366 0.417 -14 0 3
H12 -3.286 -0.370 0.574 4 -6 -1
H13 -0.646 1.094 1.073 -33 69 -24
H14 -0.918 -0.581 1.204 1130 -3019 1740
H15 0.164 -0.246 -2.192 2 -5 -20
H16 1.266 -0.079 0.679 1 -1 -13
H17 2.130 -0.915 -2.862 -27 2 -12
H18 4.605 -0.496 -0.704 -1 -4 -2